## Electron affinities of radicals (calculated, gas phase, 298.15 K, ±0.03 eV)

radical,anion,electron affinity (eV)
[CH2]C(=O)Nc1nc(C(C)=O)cc(S(C)(=O)=O)n1,[CH2-]C(=O)Nc1nc(C(C)=O)cc(S(C)(=O)=O)n1,2.608
CC(=O)[N]c1nc(C(C)=O)cc(S(C)(=O)=O)n1,CC(=O)[N-]c1nc(C(C)=O)cc(S(C)(=O)=O)n1,3.815
[CH2]C(=O)c1cc(S(C)(=O)=O)nc(NC(C)=O)n1,[CH2-]C(=O)c1cc(S(C)(=O)=O)nc(NC(C)=O)n1,2.884
[CH2]S(=O)(=O)c1cc(C(C)=O)nc(NC(C)=O)n1,[CH2-]S(=O)(=O)c1cc(C(C)=O)nc(NC(C)=O)n1,3.066
COC(=O)[C]1CC(=O)N(C(C)(C)C)C1,COC(=O)[C-]1CC(=O)N(C(C)(C)C)C1,1.846
COC(=O)C1[CH]C(=O)N(C(C)(C)C)C1,COC(=O)C1[CH-]C(=O)N(C(C)(C)C)C1,1.791